Geometry (calculated, gas phase, Å, at the energy minimum)

18
C5H10ClNO
H -1.0182 0.0746 1.7909
H -2.3193 -0.5306 -0.9214
H -1.0427 1.2793 -1.5701
C -1.8128 -0.3486 1.1865
Cl -3.2941 0.5775 1.5663
C 1.0902 -0.7127 0.0214
H 0.9643 1.7444 0.1198
C -1.5041 -0.2404 -0.2706
C 2.1950 0.3054 -0.2268
H -0.0885 -0.7995 -1.8232
H 2.3771 0.3980 -1.3046
H 0.8611 -0.7069 1.0865
H 3.1229 -0.0278 0.2354
H -2.0020 -1.3771 1.4815
C -0.1333 -0.4162 -0.8105
O 1.8861 1.5609 0.3425
H 1.4439 -1.7145 -0.2302
N -0.7256 0.9342 -0.6732

Structure: OCC[C@@H]1N[C@@H]1CCl

22
C6H12NO2P
C -0.0607 2.0412 -2.0315
H 1.1755 1.6929 -0.4042
H 0.3403 -3.0922 3.2618
H -0.1010 -1.3683 3.2239
H -1.7977 -3.3252 1.2224
H 0.9885 3.4409 -3.2292
O -0.9665 1.6037 -2.7218
H -1.7507 -2.3354 -0.2293
H 1.5877 -1.8630 3.0214
C -0.0183 0.0069 -0.7144
H -0.2762 4.1424 -2.2304
C 0.5559 -2.1282 2.8034
C -1.4690 -2.3672 0.8218
H 1.2725 3.6755 -1.4948
H -1.9779 -1.5678 1.3595
H 0.1478 -0.7018 -1.5306
O 1.4195 0.1835 1.1740
C 0.6511 -0.5144 0.5403
C 0.5289 3.4125 -2.2436
P 0.3605 -2.2834 0.9920
N 0.4901 1.3086 -1.0327
H -1.1002 0.0390 -0.5580

Structure: CC(=O)NCC(=O)P(C)C

33
C11H13FN4O2S2
C -1.4673 1.1005 -1.0067
O 2.2865 1.4493 -1.3849
N 3.9340 -1.3502 2.8510
C -2.9179 -0.4879 -3.1619
N 2.1588 -1.7752 4.1523
H -3.2832 0.1231 -0.4480
C 1.4564 0.5116 0.8803
C 2.7426 0.0582 1.1019
H 0.1651 0.5512 -2.2442
N -0.0677 0.7765 -1.2857
C 3.4364 -1.9611 3.9759
H -2.8932 -1.1749 -4.0071
C -2.2688 -0.1671 -0.7281
H -1.4717 1.7227 -0.1133
C -2.0724 1.9028 -2.1517
S -2.0499 0.9864 -3.7145
H -0.3439 -0.6583 3.3400
H 3.5425 0.2975 0.4178
N 0.3776 0.2742 1.6450
H 4.0746 -2.5321 4.6292
H -1.8209 -0.6735 0.1258
H 4.8872 -1.3642 2.5386
F -4.2546 -0.1914 -2.9108
C -2.3245 -1.1173 -1.9184
S 1.1436 1.5426 -0.5310
C 1.7798 -0.9878 3.0780
H -1.3235 -1.4738 -2.1665
C 0.5307 -0.4691 2.7320
H -1.4983 2.8109 -2.3280
O 0.6926 2.8021 -0.0336
H -2.9285 -1.9901 -1.6665
H -3.1005 2.1770 -1.9195
C 2.8785 -0.7127 2.2526

Structure: O=S(=O)(N[C@@H]1CC[C@@H](F)SC1)c1cc2[nH]cnc2cn1